Calculated vibrations of CC(=O)N(O)c1cc2ccncc2cc1C(C)C, C14H16N2O2 (gas phase, harmonic):

Frequencies (harmonic, cm-1): 33, 46, 54, 65, 80, 120, 154, 170, 190, 192, 241, 259, 266, 288, 312, 328, 357, 383, 411, 442, 480, 490, 529, 532, 574, 582, 589, 623, 657, 670, 714, 755, 787, 820, 823, 891, 900, 911, 923, 937, 954, 977, 982, 990, 1001, 1054, 1061, 1092, 1106, 1134, 1150, 1169, 1211, 1228, 1256, 1285, 1291, 1345, 1364, 1375, 1383, 1392, 1402, 1421, 1423, 1426, 1447, 1478, 1487, 1492, 1496, 1500, 1512, 1515, 1530, 1561, 1611, 1630, 1678, 1693, 3032, 3036, 3062, 3073, 3106, 3114, 3117, 3132, 3141, 3147, 3166, 3176, 3183, 3187, 3201, 3497
Zero-point energy: 730.0 kJ/mol
Entropy at 298.15 K (vibrations below 60 cm^-1 counted as 60): 549.2 J/(mol K)
Rotational constants (GHz): 0.614, 0.310, 0.233